Bonds broken and formed, calculated (gas phase, 298.15 K, bond dissociation enthalpies in kcal/mol, from a machine-learned potential, ±0.5 kcal/mol):

NCc1cocc1CO + ammonia (N) -> hydrazine (NN) + Cc1cocc1CO: ΔH 29.0 kcal/mol
  broken: N-C in NCc1cocc1CO 78.0, N-H in ammonia (N) 107.2
  formed: N-N in hydrazine (NN) 65.4, C-H in Cc1cocc1CO 90.8